# Enthalpies of isomers, calculated (isolated molecules, 298.15 K)

## C8H12O3S (±0.2 kcal/mol)

isomer,ΔH relative to the lowest isomer listed (kcal/mol)
C=C/C=C(\CC)C(=O)S(C)(=O)=O,0.0
C=C/C=C(/CC)C(=O)S(C)(=O)=O,3.3

## C9H10O3S (±0.6 kcal/mol)

isomer,ΔH relative to the lowest isomer listed (kcal/mol)
CSCOc1cccc(C(=O)O)c1,0.0
C[S@](=O)Cc1cccc(C(=O)O)c1,3.1
O=C(CS)OCOc1ccccc1,9.1
CSCC(=O)/C=C(\O)c1ccco1,21.3
CS(=O)(=O)c1cccc(/C=C\O)c1,23.4

## C18H25N3O (±0.3 kcal/mol)

isomer,ΔH relative to the lowest isomer listed (kcal/mol)
Cc1ncccc1[C@H](O)[C@H]1CCc2cn(C(C)(C)C)nc2C1,0.0
Cc1ncccc1[C@H](O)[C@@H]1CCc2cn(C(C)(C)C)nc2C1,0.0

## C17H23N3 (±0.3 kcal/mol)

isomer,ΔH relative to the lowest isomer listed (kcal/mol)
C(#Cn1cncn1)[C@H]1CCC[C@@H]2[C@H]3CCCC[C@H]3C[C@H]21,0.0
C(#Cn1cncn1)[C@H]1CCC[C@H]2[C@@H]3CCCC[C@@H]3C[C@H]21,2.1
C(#Cn1cncn1)[C@H]1CCC[C@H]2[C@@H]1C[C@@H]1CCCC[C@H]12,2.2
C(#Cn1cncn1)[C@H]1CCC[C@H]2[C@@H]3CCCC[C@H]3C[C@H]21,3.3

## C11H11FN2 (±0.2 kcal/mol)

isomer,ΔH relative to the lowest isomer listed (kcal/mol)
CN(/C=C/C#N)Cc1ccc(F)cc1,0.0
CN(/C=C\C#N)Cc1ccc(F)cc1,1.5

## C10H14S (±0.2 kcal/mol)

isomer,ΔH relative to the lowest isomer listed (kcal/mol)
C#C[C@]1(C)[C@H](CC)C[C@H]2S[C@H]21,0.0
C#C[C@]1(C)[C@H](CC)C[C@@H]2S[C@@H]21,5.1

## C7H9ClF3N3O3S (±0.3 kcal/mol)

isomer,ΔH relative to the lowest isomer listed (kcal/mol)
N[C@H](CO)c1snnc1[C@@](O)(Cl)COC(F)(F)F,0.0
N[C@H](CO)c1snnc1[C@](O)(Cl)COC(F)(F)F,0.9

## C14H22N4OS2 (±0.3 kcal/mol)

isomer,ΔH relative to the lowest isomer listed (kcal/mol)
C[C@H](CN1CSCC[C@@H]2SCC[C@H]2C1)Oc1cncnn1,0.0
C[C@H](CN1CSCC[C@H]2SCC[C@H]2C1)Oc1cncnn1,1.4
C[C@H](CN1CSCC[C@H]2SCC[C@@H]2C1)Oc1cncnn1,1.9
C[C@H](CN1CSCC[C@@H]2SCC[C@@H]2C1)Oc1cncnn1,2.4